Conformers, computed (gas phase, atoms numbered as in the SMILES, hydrogens last, from a machine-learned potential, ±0.004 eV)

N#CCC(=O)O/N=C\F

conformer	shape	energy above the lowest (eV)
1	C2-C3-C4-O5 1°; C3-C4-O6-N7 -180°; C4-O6-N7-C8 179°	0.000
2	C2-C3-C4-O5 131°; C3-C4-O6-N7 179°; C4-O6-N7-C8 176°	0.003
3	C2-C3-C4-O5 115°; C3-C4-O6-N7 -5°; C4-O6-N7-C8 174°	0.023
4	C2-C3-C4-O5 0°; C3-C4-O6-N7 0°; C4-O6-N7-C8 -180°	0.031

CS/C=C\[C@@]12CCC[C@@]1(S(=O)(=O)c1ncccc1Cl)CC2

conformer	shape	energy above the lowest (eV)
1	C1-S2-C3-C4 168°; C3-C4-C5-C6 77°; C8-C9-S10-O11 -167°; C9-S10-C13-N14 -1°	0.000
2	C1-S2-C3-C4 179°; C3-C4-C5-C6 78°; C8-C9-S10-O11 -31°; C9-S10-C13-N14 -2°	0.000

CS/C=C\[C@@]12CCC[C@]1(S(=O)(=O)c1ncccc1Cl)CC2

conformer	shape	energy above the lowest (eV)
1	C1-S2-C3-C4 158°; C3-C4-C5-C6 79°; C8-C9-S10-O11 -179°; C9-S10-C13-N14 -8°	0.000
2	C1-S2-C3-C4 171°; C3-C4-C5-C6 5°; C8-C9-S10-O11 -177°; C9-S10-C13-N14 1°	0.019
3	C1-S2-C3-C4 158°; C3-C4-C5-C6 71°; C8-C9-S10-O11 177°; C9-S10-C13-N14 11°	0.038

CC(C)(C)[C@@H](O)C(=O)OCF

conformer	shape	energy above the lowest (eV)
1	C1-C2-C5-O6 177°; C2-C5-O6-H22 99°; C2-C5-C7-O8 -98°; C5-C7-O9-C10 -175°; C7-O9-C10-F11 83°; hydrogen bond O6-H···O8 2.13 Å	0.000
2	C1-C2-C5-O6 -65°; C2-C5-O6-H22 83°; C2-C5-C7-O8 82°; C5-C7-O9-C10 175°; C7-O9-C10-F11 -84°	0.073
3	C1-C2-C5-O6 177°; C2-C5-O6-H22 102°; C2-C5-C7-O8 -100°; C5-C7-O9-C10 -178°; C7-O9-C10-F11 179°; hydrogen bond O6-H···O8 2.10 Å	0.076
4	C1-C2-C5-O6 -66°; C2-C5-O6-H22 96°; C2-C5-C7-O8 79°; C5-C7-O9-C10 -178°; C7-O9-C10-F11 84°	0.099